Acidities of CC(C)c1oc(C2CC2)cc1N (calculated, gas phase, 298.15 K, machine-learned potential, ±0.5 kcal/mol):

| ion formed | atom | deprotonation enthalpy (kcal/mol) |
| --- | --- | --- |
| CC(C)c1oc(C2CC2)cc1[NH-] | N | 374.6 |